## Acidities (computed, isolated molecules, 298.15 K, from a machine-learned potential, ±0.03 eV)

### C#Cc1cccc(NC(=O)COC(C)=O)c1

| ion formed | atom | deprotonation enthalpy (eV) |
| --- | --- | --- |
| C#Cc1cccc([N-]C(=O)COC(C)=O)c1 | N | 14.720 |
| C#Cc1cccc(NC(=O)COC([CH2-])=O)c1 | C | 15.195 |
| [C-]#Cc1cccc(NC(=O)COC(C)=O)c1 | C | 15.887 |

### Nc1cncc(NC(=O)c2ccc3oncc3c2)c1

| ion formed | atom | deprotonation enthalpy (eV) |
| --- | --- | --- |
| Nc1cncc([N-]C(=O)c2ccc3oncc3c2)c1 | N | 14.442 |
| [NH-]c1cncc(NC(=O)c2ccc3oncc3c2)c1 | N | 15.251 |

### CC(=O)NCC(O)CO

| ion formed | atom | deprotonation enthalpy (eV) |
| --- | --- | --- |
| CC(=O)[N-]CC(O)CO | N | 15.062 |
| CC(=O)NCC(O)C[O-] | O | 15.235 |
| CC(=O)NCC([O-])CO | O | 15.536 |
| [CH2-]C(=O)NCC(O)CO | C | 15.784 |